# Conformers of CC(=O)OCc1cccc([S@](C)=O)c1, computed (gas phase, atoms numbered as in the SMILES, hydrogens last, from a machine-learned potential, ±0.004 eV)

{"conformer": "1", "shape": "C1-C2-O4-C5 179°; C2-O4-C5-C6 -81°; O4-C5-C6-C7 -80°; C9-C10-S11-C12 108°", "relative_energy_ev": 0.000}
{"conformer": "2", "shape": "C1-C2-O4-C5 -178°; C2-O4-C5-C6 86°; O4-C5-C6-C7 87°; C9-C10-S11-C12 108°", "relative_energy_ev": 0.024}
{"conformer": "3", "shape": "C1-C2-O4-C5 178°; C2-O4-C5-C6 -84°; O4-C5-C6-C7 96°; C9-C10-S11-C12 -79°", "relative_energy_ev": 0.026}
{"conformer": "4", "shape": "C1-C2-O4-C5 178°; C2-O4-C5-C6 -81°; O4-C5-C6-C7 104°; C9-C10-S11-C12 -75°", "relative_energy_ev": 0.027}
{"conformer": "5", "shape": "C1-C2-O4-C5 -178°; C2-O4-C5-C6 85°; O4-C5-C6-C7 -94°; C9-C10-S11-C12 -77°", "relative_energy_ev": 0.028}